Bond strengths, calculated (gas phase, 298.15 K, some bonds left out, machine-learned potential, ±0.02 eV)

CC(C)(C)CCF:

bond,radicals formed,bond dissociation enthalpy (eV)
C-C,[CH3] + C[C](C)CCF,3.733
C-C,C[C](C)C + [CH2]CF,3.738
C-C,[CH2]C(C)(C)C + [CH2]F,3.946
C-H,CC(C)(C)C[CH]F + [H],4.258
C-H,CC(C)(C)[CH]CF + [H],4.307
C-H,[CH2]C(C)(C)CCF + [H],4.416
C-F,[CH2]CC(C)(C)C + [F],4.849

O=[N+]([O-])C1CC1:

bond,radicals formed,bond dissociation enthalpy (eV)
C-N,O=[N+][O-] + [CH]1CC1,3.103
C-H,O=[N+]([O-])C1[CH]C1 + [H],4.761
C-H,O=[N+]([O-])[C]1CC1 + [H],4.871

CCNS(=O)(=O)c1cccc(F)c1:

bond,radicals formed,bond dissociation enthalpy (eV)
N-S,CC[NH] + O=[S](=O)c1cccc(F)c1,3.246
C-S,CCN[S](=O)=O + Fc1c[c]ccc1,3.646
C-C,[CH3] + [CH2]NS(=O)(=O)c1cccc(F)c1,3.722
C-N,[CH2]C + [NH]S(=O)(=O)c1cccc(F)c1,3.896
C-H,C[CH]NS(=O)(=O)c1cccc(F)c1 + [H],4.098
N-H,CC[N]S(=O)(=O)c1cccc(F)c1 + [H],4.381
C-H,[CH2]CNS(=O)(=O)c1cccc(F)c1 + [H],4.434
C-H,CCNS(=O)(=O)c1c[c]cc(F)c1 + [H],4.919
C-H,CCNS(=O)(=O)c1[c]ccc(F)c1 + [H],5.001
C-H,CCNS(=O)(=O)c1cc[c]c(F)c1 + [H],5.014
C-H,CCNS(=O)(=O)c1[c]c(F)ccc1 + [H],5.066
C-F,CCNS(=O)(=O)c1c[c]ccc1 + [F],5.468

CCC(Br)OC(C)=O:

bond,radicals formed,bond dissociation enthalpy (eV)
C-Br,CC[CH]OC(C)=O + [Br],3.015
C-O,CC[CH]Br + CC([O])=O,3.822
C-C,[CH3] + [CH2]C(Br)OC(C)=O,3.865
C-C,[CH2]C + CC(=O)O[CH]Br,3.983
C-C,CCC(Br)O[C]=O + [CH3],4.128
C-H,C[CH]C(Br)OC(C)=O + [H],4.198
C-O,CCC([O])Br + C[C]=O,4.207
C-H,[CH2]C(=O)OC(Br)CC + [H],4.272
C-H,CC[C](Br)OC(C)=O + [H],4.339
C-H,[CH2]CC(Br)OC(C)=O + [H],4.428

CC(=O)Nc1cccc(OCN)c1:

bond,radicals formed,bond dissociation enthalpy (eV)
C-O,CC(=O)Nc1cccc([O])c1 + [CH2]N,2.861
C-N,C[C]=O + [NH]c1cccc(OCN)c1,3.609
C-C,[CH3] + NCOc1cccc(N[C]=O)c1,3.824
C-N,[CH2]Oc1cccc(NC(C)=O)c1 + [NH2],3.892
N-H,CC(=O)[N]c1cccc(OCN)c1 + [H],4.153
C-H,CC(=O)Nc1cccc(O[CH]N)c1 + [H],4.187
C-H,[CH2]C(=O)Nc1cccc(OCN)c1 + [H],4.245
C-O,CC(=O)Nc1c[c]ccc1 + NC[O],4.432
N-H,CC(=O)Nc1cccc(OC[NH])c1 + [H],4.469
C-H,CC(=O)Nc1[c]c(OCN)ccc1 + [H],4.774
C-N,CC([NH])=O + NCOc1c[c]ccc1,4.787
C-H,CC(=O)Nc1c[c]cc(OCN)c1 + [H],4.888
C-H,CC(=O)Nc1cc[c]c(OCN)c1 + [H],4.943
C-H,CC(=O)Nc1[c]ccc(OCN)c1 + [H],4.948

COc1ccc(C=[O+][O-])cc1:

bond,radicals formed,bond dissociation enthalpy (eV)
C-O,[CH3] + [O]c1ccc(C=[O+][O-])cc1,2.445
C-H,[CH2]Oc1ccc(C=[O+][O-])cc1 + [H],4.269
C-O,C[O] + [O-][O+]=Cc1cc[c]cc1,4.511
C-H,COc1ccc([C]=[O+][O-])cc1 + [H],4.698
C-H,COc1c[c]c(C=[O+][O-])cc1 + [H],4.899
C-H,COc1[c]cc(C=[O+][O-])cc1 + [H],4.920